# Bond lengths and angles, calculated (isolated molecules, atoms numbered as in the SMILES, hydrogens last)

## N#C/C=C\C=N\O

bond,length (Å)
N1#C2,1.159
C2-C3,1.429
C3=C4,1.345
C4-C5,1.445
C5=N6,1.282
N6-O7,1.386

angle,value (degrees)
N1-C2-C3,180.0
C2-C3-C4,122.3
C3-C4-C5,123.9
C4-C5-N6,117.5
C5-N6-O7,110.6

## N#C/C=C/C=N/c1ccc(N)cc1

bond,length (Å)
N1#C2,1.159
C2-C3,1.426
C3=C4,1.344
C4-C5,1.450
C5=N6,1.280
N6-C7,1.407
C7:C8,1.395
C8:C9,1.384
C9:C10,1.398
C10-N11,1.393
C10:C12,1.397
C12:C13,1.386
C13:C7,1.397

angle,value (degrees)
N1-C2-C3,179.1
C2-C3-C4,122.2
C3-C4-C5,121.8
C4-C5-N6,119.8
C5-N6-C7,119.2
N6-C7-C8,117.3
N6-C7-C13,124.0
C8-C7-C13,118.6
C7-C8-C9,120.9
C8-C9-C10,120.5
C9-C10-N11,120.7
C9-C10-C12,118.7
N11-C10-C12,120.6
C10-C12-C13,120.7

## N#C/C=C\C=N\c1ccc(N)cc1

bond,length (Å)
N1#C2,1.159
C2-C3,1.429
C3=C4,1.346
C4-C5,1.450
C5=N6,1.281
N6-C7,1.407
C7:C8,1.398
C8:C9,1.385
C9:C10,1.398
C10-N11,1.393
C10:C12,1.397
C12:C13,1.385
C13:C7,1.395

angle,value (degrees)
N1-C2-C3,179.6
C2-C3-C4,122.3
C3-C4-C5,123.9
C4-C5-N6,119.2
C5-N6-C7,119.2
N6-C7-C8,124.3
N6-C7-C13,117.1
C8-C7-C13,118.6
C7-C8-C9,120.6
C8-C9-C10,120.7
C9-C10-N11,120.6
C9-C10-C12,118.7
N11-C10-C12,120.7
C10-C12-C13,120.5

## N#CC/C=C/C=N

bond,length (Å)
N1#C2,1.155
C2-C3,1.461
C3-C4,1.502
C4=C5,1.335
C5-C6,1.459
C6=N7,1.276

angle,value (degrees)
N1-C2-C3,179.2
C2-C3-C4,113.4
C3-C4-C5,125.6
C4-C5-C6,121.4
C5-C6-N7,120.6

## N#CC/C=C/C=N/B(O)O

bond,length (Å)
N1#C2,1.156
C2-C3,1.466
C3-C4,1.501
C4=C5,1.336
C5-C6,1.460
C6=N7,1.272
N7-B8,1.455
B8-O9,1.361
B8-O10,1.363

angle,value (degrees)
N1-C2-C3,178.8
C2-C3-C4,111.5
C3-C4-C5,123.5
C4-C5-C6,121.6
C5-C6-N7,121.8
C6-N7-B8,120.5
N7-B8-O9,120.0
N7-B8-O10,120.4
O9-B8-O10,119.5